**Computed reaction energies (isolated molecules, 298.15 K, from a machine-learned potential, ±3 kJ/mol)**

reaction	type	reaction enthalpy (kJ/mol)
CCOC=CC(C)(C)C + Br → CCOCC(Br)C(C)(C)C	addition of hydrogen bromide to the C=C bond	-52.2
CCOC=CC(C)(C)C + Cl → CCOC(Cl)CC(C)(C)C	addition of hydrogen chloride to the C=C bond	-61.6
CCOC=CC(C)(C)C + ClCl → CC(C)(C)C=COCCCl + Cl	chlorination of a saturated carbon	-111.7
CCOC=CC(C)(C)C + BrBr → CCOC(Br)C(Br)C(C)(C)C	addition of bromine to the C=C bond	-109.3
CCOC=CC(C)(C)C + Cl → CCOCC(Cl)C(C)(C)C	addition of hydrogen chloride to the C=C bond	-44.5
CCOC=CC(C)(C)C + C → CC(C)C + CC=COCC	exchange of groups with methane	17.7
CCOC=CC(C)(C)C + C → CC + CCOC=CC(C)C	exchange of groups with methane	18.7
CCOC=CC(C)(C)C + O → CCOCC(O)C(C)(C)C	addition of water to the C=C bond	-35.1
CC#CCC(O)CO → C=C(O)CC#CC + O	loss of water	28.1
CC#CCC(O)CO + C → CC#CCC + OCCO	exchange of groups with methane	35.1
CC#CCC(O)CO + C → CC#CCC(C)O + CO	exchange of groups with methane	28.0
CC#CCC(O)CO + [H][H] → CC=CCC(O)CO	hydrogenation of the C#C bond to C=C	-160.0
CC#CCC(O)CO → CC#CCC(=O)CO + [H][H]	loss of hydrogen from the alcohol	67.6
CC#CCC(O)CO + ClCl → OCC(O)CC#CCCl + Cl	chlorination of a saturated carbon	-97.8
CC#CCC(O)CO → CC#CCC(O)C=O + [H][H]	loss of hydrogen from the alcohol	79.6
CC#CCC(O)CO + ClCl → CC#CC(Cl)C(O)CO + Cl	chlorination of a saturated carbon	-112.0
FC(F)C1CCCCC1 + ClCl → FC(F)C1CCC(Cl)CC1 + Cl	chlorination of a saturated carbon	-134.9
FC(F)C1CCCCC1 + ClCl → FC(F)C1(Cl)CCCCC1 + Cl	chlorination of a saturated carbon	-128.2
FC(F)C1CCCCC1 + C → CC1CCCCC1 + FCF	exchange of groups with methane	37.9